# Enthalpies of isomers of C18H33NOSi (computed, isolated molecules, 298.15 K, machine-learned potential, ±1.3 kJ/mol)

isomer	enthalpy above the lowest of these (kJ/mol)
C#C[C@@H]1CC[C@@H](C(C)C)[C@H]([Si](C)(C)C)[C@H]2CC[C@]2(NO)C1	0.0
C#C[C@@H]1CC[C@@H](C(C)C)[C@@H]([Si](C)(C)C)[C@H]2CC[C@]2(NO)C1	3.8
C#C[C@@H]1CC[C@@H](C(C)C)[C@H]([Si](C)(C)C)[C@@H]2CC[C@@]2(NO)C1	6.0
C#C[C@@H]1CC[C@@H](C(C)C)[C@@H]([Si](C)(C)C)[C@H]2CC[C@@]2(NO)C1	12.1